## Computed conformers (isolated molecules, atoms numbered as in the SMILES, hydrogens last, machine-learned potential, ±0.004 eV)

### C=C(C(C)=O)[C@]1([C@H](F)COCN)CCO[C@@H](N)O1

conformer: shape | ΔE (eV)
- 1: C1-C2-C3-C4 -10°; C1-C2-C6-C7 -91°; C2-C6-C7-F8 67°; C6-C7-C9-O10 -170°; C7-C9-O10-C11 -178°; C2 on C6 equatorial; C7 on C6 axial; N17 on C16 axial | 0.000
- 2: C1-C2-C3-C4 0°; C1-C2-C6-C7 -116°; C2-C6-C7-F8 -164°; C6-C7-C9-O10 -166°; C7-C9-O10-C11 -174°; C2 on C6 equatorial; C7 on C6 axial; N17 on C16 axial | 0.009
- 3: C1-C2-C3-C4 -8°; C1-C2-C6-C7 -92°; C2-C6-C7-F8 68°; C6-C7-C9-O10 -171°; C7-C9-O10-C11 -96°; C2 on C6 equatorial; C7 on C6 axial; N17 on C16 axial | 0.090
- 4: C1-C2-C3-C4 -34°; C1-C2-C6-C7 -76°; C2-C6-C7-F8 52°; C6-C7-C9-O10 -86°; C7-C9-O10-C11 165° | 0.112
- 5: C1-C2-C3-C4 -9°; C1-C2-C6-C7 -91°; C2-C6-C7-F8 67°; C6-C7-C9-O10 -169°; C7-C9-O10-C11 -178°; C2 on C6 equatorial; C7 on C6 axial; N17 on C16 axial | 0.186

### C=C(C(C)=O)[C@]1([C@@H](F)COCN)CCO[C@H](N)O1

- 1: C1-C2-C3-C4 57°; C1-C2-C6-C7 108°; C2-C6-C7-F8 -167°; C6-C7-C9-O10 -53°; C7-C9-O10-C11 174°; C2 on C6 equatorial; C7 on C6 axial; N17 on C16 equatorial | 0.000
- 2: C1-C2-C3-C4 -2°; C1-C2-C6-C7 -115°; C2-C6-C7-F8 67°; C6-C7-C9-O10 -43°; C7-C9-O10-C11 -75° | 0.033
- 3: C1-C2-C3-C4 20°; C1-C2-C6-C7 -107°; C2-C6-C7-F8 -178°; C6-C7-C9-O10 80°; C7-C9-O10-C11 -173° | 0.071
- 4: C1-C2-C3-C4 2°; C1-C2-C6-C7 -118°; C2-C6-C7-F8 62°; C6-C7-C9-O10 -53°; C7-C9-O10-C11 -174° | 0.110
- 5: C1-C2-C3-C4 -29°; C1-C2-C6-C7 100°; C2-C6-C7-F8 -64°; C6-C7-C9-O10 -68°; C7-C9-O10-C11 177°; C2 on C6 axial; C7 on C6 equatorial; N17 on C16 axial; hydrogen bond N17-H···O5 2.07 Å | 0.113

### C=C(C(C)=O)C1CCC1

- 1: C1-C2-C3-C4 3°; C1-C2-C6-C7 1° | 0.000
- 2: C1-C2-C3-C4 0°; C1-C2-C6-C7 126° | 0.002
- 3: C1-C2-C3-C4 171°; C1-C2-C6-C7 115° | 0.039
- 4: C1-C2-C3-C4 -167°; C1-C2-C6-C7 -6° | 0.081
- 5: C1-C2-C3-C4 -144°; C1-C2-C6-C7 -132° | 0.173

### C=C(C(C)=O)[C@H]1CC[C@]2([C@](C)(O)B(O)O)[C@H](OC)CNC[C@@H]12

- 1: C1-C2-C3-C4 -129°; C1-C2-C6-C7 -140°; C8-C9-C10-C11 -73°; C9-C10-O12-H36 -153°; C9-C10-B13-O14 -46°; C8 on C9 equatorial; C10 on C9 axial; O17 on C16 axial; C6 on C22 equatorial; hydrogen bond O12-H···O15 1.99 Å; hydrogen bond O14-H···O5 2.19 Å | 0.000
- 2: C1-C2-C3-C4 -13°; C1-C2-C6-C7 -11°; C8-C9-C10-C11 -167°; C9-C10-O12-H36 -133°; C9-C10-B13-O14 -62°; hydrogen bond O12-H···O15 2.09 Å | 0.236

### C=C(C(C)=O)[C@H]1CC[C@]2([C@](C)(O)B(O)O)[C@@H](OC)CNC[C@H]12

- 1: C1-C2-C3-C4 2°; C1-C2-C6-C7 -41°; C8-C9-C10-C11 56°; C9-C10-O12-H36 76°; C9-C10-B13-O14 -63°; hydrogen bond O15-H···O12 2.08 Å | 0.000
- 2: C1-C2-C3-C4 1°; C1-C2-C6-C7 125°; C8-C9-C10-C11 -38°; C9-C10-O12-H36 70°; C9-C10-B13-O14 112°; C8 on C9 equatorial; C10 on C9 axial; O17 on C16 equatorial; C6 on C22 axial; hydrogen bond O12-H···O17 2.17 Å; hydrogen bond O14-H···O12 2.07 Å | 0.104
- 3: C1-C2-C3-C4 -139°; C1-C2-C6-C7 -55°; C8-C9-C10-C11 55°; C9-C10-O12-H36 76°; C9-C10-B13-O14 -62°; hydrogen bond O15-H···O12 2.08 Å | 0.141
- 4: C1-C2-C3-C4 -149°; C1-C2-C6-C7 -112°; C8-C9-C10-C11 55°; C9-C10-O12-H36 80°; C9-C10-B13-O14 -61°; hydrogen bond O15-H···O12 2.08 Å | 0.155

### C=C(C(C)=O)[C@H]1CC[C@]2([C@@](C)(O)B(O)O)[C@H]1CNC[C@@H]2OC

- 1: C1-C2-C3-C4 1°; C1-C2-C6-C7 -9°; C8-C9-C10-C11 -175°; C9-C10-O12-H36 87°; C9-C10-B13-O14 -72° | 0.000
- 2: C1-C2-C3-C4 -3°; C1-C2-C6-C7 -18°; C8-C9-C10-C11 52°; C9-C10-O12-H36 116°; C9-C10-B13-O14 70°; hydrogen bond O12-H···O15 2.03 Å | 0.114
- 3: C1-C2-C3-C4 150°; C1-C2-C6-C7 -7°; C8-C9-C10-C11 172°; C9-C10-O12-H36 135°; C9-C10-B13-O14 -123°; hydrogen bond O12-H···O14 2.06 Å | 0.253
- 4: C1-C2-C3-C4 50°; C1-C2-C6-C7 153°; C8-C9-C10-C11 -175°; C9-C10-O12-H36 84°; C9-C10-B13-O14 113° | 0.282